# Conformers of NCCCc1cccc(CN)c1, calculated (gas phase, atoms numbered as in the SMILES, hydrogens last, ±0.1 kcal/mol)

conformer: shape | ΔE (kcal/mol)
1: H13-N1-C2-C3 -66°; N1-C2-C3-C4 -59°; C2-C3-C4-C5 -61°; C3-C4-C5-C6 -84°; C8-C9-C10-N11 -99° | 0.00
2: H13-N1-C2-C3 -66°; N1-C2-C3-C4 -60°; C2-C3-C4-C5 -61°; C3-C4-C5-C6 99°; C8-C9-C10-N11 -137° | 0.22
3: H13-N1-C2-C3 -66°; N1-C2-C3-C4 -60°; C2-C3-C4-C5 -61°; C3-C4-C5-C6 98°; C8-C9-C10-N11 44° | 0.32
4: H13-N1-C2-C3 -76°; N1-C2-C3-C4 61°; C2-C3-C4-C5 58°; C3-C4-C5-C6 68°; C8-C9-C10-N11 91° | 0.71
5: H13-N1-C2-C3 -175°; N1-C2-C3-C4 64°; C2-C3-C4-C5 -177°; C3-C4-C5-C6 84°; C8-C9-C10-N11 86° | 0.79